**Conformers (computed, gas phase, atoms numbered as in the SMILES, hydrogens last, ±0.1 kcal/mol)**

NC(=O)[C@@H]1CCN[C@H]1[C@H](O)c1c2ccccc2nc2ocnc12:

{"conformer": "1", "shape": "H24-N1-C2-O3 8°; N1-C2-C4-C5 -151°; N7-C8-C9-O10 -52°; C8-C9-O10-H34 41°; C8-C9-C11-C12 71°; hydrogen bond O10-H···N7 2.13 Å", "delta_e_kcal_per_mol": 0.00}
{"conformer": "2", "shape": "H24-N1-C2-O3 1°; N1-C2-C4-C5 -53°; N7-C8-C9-O10 59°; C8-C9-O10-H34 -96°; C8-C9-C11-C12 -78°; hydrogen bond O10-H···N22 1.94 Å", "delta_e_kcal_per_mol": 1.45}
{"conformer": "3", "shape": "H24-N1-C2-O3 0°; N1-C2-C4-C5 -129°; N7-C8-C9-O10 60°; C8-C9-O10-H34 -95°; C8-C9-C11-C12 -77°; hydrogen bond O10-H···N22 1.94 Å", "delta_e_kcal_per_mol": 1.72}
{"conformer": "4", "shape": "H24-N1-C2-O3 6°; N1-C2-C4-C5 -152°; N7-C8-C9-O10 72°; C8-C9-O10-H34 -76°; C8-C9-C11-C12 -79°; hydrogen bond O10-H···N22 2.05 Å", "delta_e_kcal_per_mol": 1.72}
{"conformer": "5", "shape": "H24-N1-C2-O3 6°; N1-C2-C4-C5 170°; N7-C8-C9-O10 44°; C8-C9-O10-H34 -27°; C8-C9-C11-C12 97°; hydrogen bond N1-H···N22 2.24 Å; hydrogen bond O10-H···N7 2.01 Å", "delta_e_kcal_per_mol": 1.91}

NC(=O)[C@@H]1CCN[C@@H]1/C=N/O:

{"conformer": "1", "shape": "H12-N1-C2-O3 -6°; N1-C2-C4-C5 61°; N7-C8-C9-N10 119°; C9-N10-O11-H22 -179°; hydrogen bond N1-H···N7 2.15 Å", "delta_e_kcal_per_mol": 0.00}
{"conformer": "2", "shape": "H12-N1-C2-O3 -10°; N1-C2-C4-C5 61°; N7-C8-C9-N10 16°; C9-N10-O11-H22 179°; hydrogen bond N1-H···N7 2.16 Å", "delta_e_kcal_per_mol": 0.48}
{"conformer": "3", "shape": "H12-N1-C2-O3 7°; N1-C2-C4-C5 -139°; N7-C8-C9-N10 134°; C9-N10-O11-H22 177°", "delta_e_kcal_per_mol": 0.64}
{"conformer": "4", "shape": "H12-N1-C2-O3 12°; N1-C2-C4-C5 -130°; N7-C8-C9-N10 -151°; C9-N10-O11-H22 180°; hydrogen bond N7-H···O3 2.30 Å", "delta_e_kcal_per_mol": 0.82}
{"conformer": "5", "shape": "H12-N1-C2-O3 170°; N1-C2-C4-C5 -156°; N7-C8-C9-N10 118°; C9-N10-O11-H22 -180°", "delta_e_kcal_per_mol": 2.21}

NC(=O)[C@@H]1CCN[C@@H]1/C=N\O:

{"conformer": "1", "shape": "H12-N1-C2-O3 -7°; N1-C2-C4-C5 62°; N7-C8-C9-N10 66°; C9-N10-O11-H22 178°; hydrogen bond N1-H···N7 2.12 Å", "delta_e_kcal_per_mol": 0.00}
{"conformer": "2", "shape": "H12-N1-C2-O3 14°; N1-C2-C4-C5 -156°; N7-C8-C9-N10 157°; C9-N10-O11-H22 -172°; hydrogen bond N1-H···O11 2.22 Å", "delta_e_kcal_per_mol": 0.69}
{"conformer": "3", "shape": "H12-N1-C2-O3 -6°; N1-C2-C4-C5 64°; N7-C8-C9-N10 167°; C9-N10-O11-H22 178°; hydrogen bond N1-H···N7 2.16 Å", "delta_e_kcal_per_mol": 0.84}
{"conformer": "4", "shape": "H12-N1-C2-O3 -158°; N1-C2-C4-C5 46°; N7-C8-C9-N10 -38°; C9-N10-O11-H22 25°; hydrogen bond N1-H···O11 2.09 Å; hydrogen bond O11-H···N7 1.75 Å", "delta_e_kcal_per_mol": 3.58}

NC(=O)[C@@H]1CCN[C@H]1/C=N\O:

{"conformer": "1", "shape": "H12-N1-C2-O3 -2°; N1-C2-C4-C5 72°; N7-C8-C9-N10 -64°; C9-N10-O11-H22 -177°; hydrogen bond N1-H···N7 2.11 Å; hydrogen bond N7-H···O11 2.30 Å", "delta_e_kcal_per_mol": 0.00}
{"conformer": "2", "shape": "H12-N1-C2-O3 169°; N1-C2-C4-C5 -177°; N7-C8-C9-N10 -161°; C9-N10-O11-H22 178°; hydrogen bond N1-H···O11 2.04 Å", "delta_e_kcal_per_mol": 0.60}
{"conformer": "3", "shape": "H12-N1-C2-O3 0°; N1-C2-C4-C5 -154°; N7-C8-C9-N10 43°; C9-N10-O11-H22 -17°; hydrogen bond O11-H···N7 1.82 Å", "delta_e_kcal_per_mol": 1.68}
{"conformer": "4", "shape": "H12-N1-C2-O3 -173°; N1-C2-C4-C5 -154°; N7-C8-C9-N10 60°; C9-N10-O11-H22 -178°; hydrogen bond N7-H···O11 2.22 Å", "delta_e_kcal_per_mol": 2.07}
{"conformer": "5", "shape": "H12-N1-C2-O3 -176°; N1-C2-C4-C5 -155°; N7-C8-C9-N10 59°; C9-N10-O11-H22 -178°; hydrogen bond N7-H···O11 2.21 Å", "delta_e_kcal_per_mol": 2.08}

NC(=O)[C@@H]1CCN[C@@H]1SCNc1ncns1:

{"conformer": "1", "shape": "H17-N1-C2-O3 0°; N1-C2-C4-C5 -21°; N7-C8-S9-C10 159°; C8-S9-C10-N11 -32°; S9-C10-N11-C12 -67°; hydrogen bond N11-H···O3 2.15 Å", "delta_e_kcal_per_mol": 0.00}
{"conformer": "2", "shape": "H17-N1-C2-O3 11°; N1-C2-C4-C5 -142°; N7-C8-S9-C10 49°; C8-S9-C10-N11 40°; S9-C10-N11-C12 68°", "delta_e_kcal_per_mol": 0.37}
{"conformer": "3", "shape": "H17-N1-C2-O3 15°; N1-C2-C4-C5 -149°; N7-C8-S9-C10 -48°; C8-S9-C10-N11 77°; S9-C10-N11-C12 75°; hydrogen bond N11-H···N7 2.25 Å", "delta_e_kcal_per_mol": 0.94}
{"conformer": "4", "shape": "H17-N1-C2-O3 9°; N1-C2-C4-C5 -146°; N7-C8-S9-C10 75°; C8-S9-C10-N11 -62°; S9-C10-N11-C12 -175°; hydrogen bond N11-H···N7 2.06 Å", "delta_e_kcal_per_mol": 1.21}
{"conformer": "5", "shape": "H17-N1-C2-O3 11°; N1-C2-C4-C5 143°; N7-C8-S9-C10 56°; C8-S9-C10-N11 -77°; S9-C10-N11-C12 -76°; hydrogen bond N11-H···N7 2.14 Å", "delta_e_kcal_per_mol": 1.39}

NC(=O)[C@@H]1CCN[C@H]1SCNc1ncns1:

{"conformer": "1", "shape": "H17-N1-C2-O3 169°; N1-C2-C4-C5 -176°; N7-C8-S9-C10 -69°; C8-S9-C10-N11 68°; S9-C10-N11-C12 77°; hydrogen bond N11-H···N7 2.20 Å", "delta_e_kcal_per_mol": 0.00}
{"conformer": "2", "shape": "H17-N1-C2-O3 166°; N1-C2-C4-C5 -122°; N7-C8-S9-C10 -136°; C8-S9-C10-N11 -74°; S9-C10-N11-C12 -73°; hydrogen bond N11-H···O3 2.07 Å", "delta_e_kcal_per_mol": 0.88}
{"conformer": "3", "shape": "H17-N1-C2-O3 -163°; N1-C2-C4-C5 40°; N7-C8-S9-C10 177°; C8-S9-C10-N11 43°; S9-C10-N11-C12 67°; hydrogen bond N11-H···O3 2.10 Å", "delta_e_kcal_per_mol": 1.94}
{"conformer": "4", "shape": "H17-N1-C2-O3 13°; N1-C2-C4-C5 -59°; N7-C8-S9-C10 -148°; C8-S9-C10-N11 -60°; S9-C10-N11-C12 -67°; hydrogen bond N11-H···O3 1.99 Å", "delta_e_kcal_per_mol": 3.39}
{"conformer": "5", "shape": "H17-N1-C2-O3 176°; N1-C2-C4-C5 -130°; N7-C8-S9-C10 -58°; C8-S9-C10-N11 149°; S9-C10-N11-C12 -73°", "delta_e_kcal_per_mol": 3.49}